**Conformers (computed, gas phase, atoms numbered as in the SMILES, hydrogens last, ±0.004 eV)**

**C/N=C(\Cc1ccccc1)C1CC1**

{"conformer": "1", "shape": "N2-C3-C4-C5 -110°; C3-C4-C5-C6 -137°; N2-C3-C11-C12 -36°", "delta_e_ev": 0.000}
{"conformer": "2", "shape": "N2-C3-C4-C5 112°; C3-C4-C5-C6 136°; N2-C3-C11-C12 31°", "delta_e_ev": 0.000}
{"conformer": "3", "shape": "N2-C3-C4-C5 -114°; C3-C4-C5-C6 49°; N2-C3-C11-C12 -41°", "delta_e_ev": 0.002}
{"conformer": "4", "shape": "N2-C3-C4-C5 111°; C3-C4-C5-C6 136°; N2-C3-C11-C12 -32°", "delta_e_ev": 0.002}
{"conformer": "5", "shape": "N2-C3-C4-C5 -175°; C3-C4-C5-C6 -102°; N2-C3-C11-C12 -8°", "delta_e_ev": 0.041}

**Clc1ccc(C=C=CCc2ccco2)cc1**

{"conformer": "1", "shape": "C4-C5-C6-C7 -177°; C7-C8-C9-C10 114°; C8-C9-C10-C11 -111°", "delta_e_ev": 0.000}
{"conformer": "2", "shape": "C4-C5-C6-C7 -2°; C7-C8-C9-C10 -113°; C8-C9-C10-C11 110°", "delta_e_ev": 0.000}
{"conformer": "3", "shape": "C4-C5-C6-C7 1°; C7-C8-C9-C10 -117°; C8-C9-C10-C11 110°", "delta_e_ev": 0.001}
{"conformer": "4", "shape": "C4-C5-C6-C7 179°; C7-C8-C9-C10 -121°; C8-C9-C10-C11 114°", "delta_e_ev": 0.016}

**CCC(=O)CCF**

{"conformer": "1", "shape": "C1-C2-C3-O4 0°; C2-C3-C5-C6 -180°; C3-C5-C6-F7 180°", "delta_e_ev": 0.000}
{"conformer": "2", "shape": "C1-C2-C3-O4 -1°; C2-C3-C5-C6 122°; C3-C5-C6-F7 -66°", "delta_e_ev": 0.004}
{"conformer": "3", "shape": "C1-C2-C3-O4 103°; C2-C3-C5-C6 133°; C3-C5-C6-F7 -69°", "delta_e_ev": 0.048}
{"conformer": "4", "shape": "C1-C2-C3-O4 -117°; C2-C3-C5-C6 146°; C3-C5-C6-F7 -70°", "delta_e_ev": 0.060}

**CC(=O)N[C@@H](Br)CCC(C)C**

{"conformer": "1", "shape": "C1-C2-N4-C5 -175°; C2-N4-C5-Br6 95°; N4-C5-C7-C8 60°; C5-C7-C8-C9 54°; C7-C8-C9-C10 56°", "delta_e_ev": 0.000}
{"conformer": "2", "shape": "C1-C2-N4-C5 -169°; C2-N4-C5-Br6 88°; N4-C5-C7-C8 65°; C5-C7-C8-C9 173°; C7-C8-C9-C10 62°", "delta_e_ev": 0.011}
{"conformer": "3", "shape": "C1-C2-N4-C5 -175°; C2-N4-C5-Br6 89°; N4-C5-C7-C8 65°; C5-C7-C8-C9 173°; C7-C8-C9-C10 -174°", "delta_e_ev": 0.017}
{"conformer": "4", "shape": "C1-C2-N4-C5 14°; C2-N4-C5-Br6 76°; N4-C5-C7-C8 179°; C5-C7-C8-C9 -53°; C7-C8-C9-C10 -56°", "delta_e_ev": 0.044}
{"conformer": "5", "shape": "C1-C2-N4-C5 14°; C2-N4-C5-Br6 76°; N4-C5-C7-C8 -55°; C5-C7-C8-C9 -169°; C7-C8-C9-C10 176°", "delta_e_ev": 0.065}